# Enthalpies of isomers (calculated, isolated molecules, 298.15 K)

## C5H13N3 (±0.4 kcal/mol)

| isomer | relative enthalpy (kcal/mol) |
| --- | --- |
| NNC1CCNCC1 | 0.0 |
| NN[C@@H]1CCCNC1 | 0.5 |

## C13H11N7O2 (±0.9 kcal/mol)

| isomer | relative enthalpy (kcal/mol) |
| --- | --- |
| O=C(Nc1ccnc([C@@H](O)c2cccnc2)n1)c1ncn[nH]1 | 0.0 |
| O=C(Cc1ccnnn1)c1nnc2cncc(CCO)c2n1 | 87.0 |
| O=C(Nc1cccnc1)c1cnc(CNc2cnno2)nc1 | 48.9 |
| CC(=O)Nc1[nH]nnc1C(=O)Nc1cccc2nnccc12 | 17.6 |

## C12H15NO2 (±0.2 kcal/mol)

| isomer | relative enthalpy (kcal/mol) |
| --- | --- |
| O/N=C(/CC1CCC1)Oc1ccccc1 | 0.1 |
| O/N=C(\CC1CCC1)Oc1ccccc1 | 0.0 |